Computed tautomers (gas phase, 298.15 K, machine-learned potential, ±3 kJ/mol):

| tautomer A | tautomer B | ΔH (A to B) (kJ/mol) | ΔG (A to B) (kJ/mol) |
| --- | --- | --- | --- |
| COC(=O)COC1=CC=CC(=S)C1 | COC(=O)COc1cccc(S)c1 | -88.3 | -88.9 |
| COC(O)=COc1cccc(S)c1 | COC(=O)COc1cccc(S)c1 | -101.7 | -102.4 |
| COC(O)=COC1=CC=CC(=S)C1 | COC(=O)COc1cccc(S)c1 | -193.2 | -193.9 |
| COC(O)=COc1cccc(SC)c1 | COC(=O)COc1cccc(SC)c1 | -102.5 | -102.6 |
| COC(O)=COc1cccc([N+](=O)[O-])c1 | COC(=O)COc1cccc([N+](=O)[O-])c1 | -103.2 | -103.8 |
| COC(=O)c1cccc(OC=C(C)O)c1 | COC(=O)c1cccc(OCC(C)=O)c1 | -30.9 | -31.6 |
| C=C(O)COc1cccc(C(=O)OC)c1 | COC(=O)c1cccc(OCC(C)=O)c1 | -46.7 | -49.0 |
| COC(=O)c1cccc(OC=[N+]([O-])O)c1 | COC(=O)c1cccc(OC[N+](=O)[O-])c1 | -66.4 | -63.8 |
| C=C(O)c1cccc(OCOC)c1 | COCOc1cccc(C(C)=O)c1 | -51.7 | -53.2 |